Geometry and vibrations (calculated, isolated molecules, Å, at the energy minimum)

F[C@@]1(/N=N/c2ccccn2)CCNC1, C9H11FN4

Frequencies (harmonic, cm-1): 26, 40, 73, 104, 147, 224, 235, 285, 338, 353, 416, 468, 479, 490, 560, 622, 633, 652, 686, 752, 789, 811, 837, 871, 890, 911, 950, 963, 970, 988, 1008, 1016, 1060, 1065, 1078, 1118, 1128, 1144, 1163, 1194, 1244, 1245, 1274, 1292, 1310, 1326, 1330, 1342, 1374, 1464, 1479, 1492, 1495, 1502, 1514, 1574, 1625, 1632, 3055, 3058, 3085, 3126, 3134, 3146, 3182, 3197, 3215, 3227, 3504
Zero-point energy: 125.8 kcal/mol
Entropy at 298.15 K (vibrations below 60 cm^-1 counted as 60): 451.6 J/(mol K)
Rotational constants (GHz): 1.653, 0.374, 0.331

25
F[C@@]1(/N=N/c2ccccn2)CCNC1 C9H11FN4
N 0.66 0.51 -2.79
H -0.74 -2.44 -2.57
F -2.45 -0.89 -1.83
H 0.35 -2.07 -1.23
C 0.24 0.30 1.55
H -1.29 0.29 4.55
N -1.05 -0.20 -0.21
C -0.18 -1.65 -2.08
H 0.51 -1.13 -4.08
H 1.20 0.73 -1.96
H -1.34 0.63 -3.39
H -0.94 1.62 -1.97
C -0.54 0.46 3.79
H 1.83 -1.24 -2.91
C -0.74 0.67 -2.48
C 1.60 1.26 3.10
C -0.77 0.07 2.48
C 0.80 -0.93 -3.04
C 0.67 1.07 4.11
H 2.55 1.73 3.31
N 0.13 -0.09 0.18
C -1.13 -0.55 -1.63
H 0.88 1.40 5.11
N 1.41 0.87 1.83
H -1.69 -0.41 2.17

F[C@@]1(NCn2ccnc2)CCCCN1, C9H15FN4

Frequencies (harmonic, cm-1): 22, 50, 56, 123, 144, 189, 219, 266, 312, 343, 365, 423, 458, 516, 518, 548, 626, 634, 652, 671, 728, 733, 754, 786, 828, 836, 866, 872, 914, 918, 951, 955, 981, 1034, 1043, 1074, 1089, 1106, 1128, 1135, 1170, 1181, 1205, 1226, 1248, 1272, 1293, 1305, 1321, 1337, 1372, 1389, 1395, 1395, 1400, 1422, 1444, 1476, 1486, 1491, 1494, 1500, 1509, 1523, 1543, 1545, 3022, 3043, 3049, 3060, 3075, 3084, 3091, 3102, 3113, 3133, 3255, 3260, 3279, 3535, 3596
Zero-point energy: 156.5 kcal/mol
Entropy at 298.15 K (vibrations below 60 cm^-1 counted as 60): 461.8 J/(mol K)
Rotational constants (GHz): 1.478, 0.400, 0.366

29
F[C@@]1(NCn2ccnc2)CCCCN1 C9H15FN4
H 2.26 -0.50 0.26
H 0.56 -3.76 -3.51
H 0.26 -1.53 1.83
H 0.33 2.88 0.20
C 0.88 -3.02 -1.47
H -2.54 1.95 -0.20
H -2.71 2.03 2.27
H -2.05 -0.14 1.30
C -1.74 1.94 1.80
H 0.51 -3.74 -0.76
N 1.44 -1.83 -1.07
C 0.91 -3.00 -2.84
N 0.04 0.89 -0.27
H 2.12 -2.16 0.85
C -0.42 2.28 -0.30
C -1.77 2.48 0.37
N 1.47 -1.83 -3.29
H -2.04 3.53 0.37
H 2.23 -0.18 -2.17
N 0.35 -1.07 0.94
H -1.18 0.10 2.81
C 0.00 0.30 1.04
H -0.45 2.59 -1.34
C -1.30 0.47 1.80
H -0.50 0.31 -0.90
C 1.78 -1.16 -2.21
F 0.98 1.01 1.78
C 1.62 -1.37 0.29
H -1.03 2.52 2.39

F[C@@]1(O[C@@H](Oc2nnon2)c2cnoc2)CCSN1, C8H8FN5O4S

Frequencies (harmonic, cm-1): 22, 35, 45, 46, 63, 81, 110, 120, 162, 197, 228, 288, 296, 335, 378, 386, 462, 515, 528, 547, 588, 611, 632, 650, 655, 695, 751, 763, 765, 769, 815, 858, 872, 886, 902, 916, 931, 934, 939, 982, 1011, 1017, 1034, 1055, 1066, 1082, 1118, 1127, 1153, 1191, 1204, 1222, 1267, 1295, 1296, 1327, 1352, 1365, 1383, 1409, 1450, 1483, 1484, 1492, 1506, 1630, 1673, 3083, 3090, 3116, 3141, 3155, 3244, 3286, 3515
Zero-point energy: 115.9 kcal/mol
Entropy at 298.15 K (vibrations below 60 cm^-1 counted as 60): 544.8 J/(mol K)
Rotational constants (GHz): 0.404, 0.319, 0.201

27
F[C@@]1(O[C@@H](Oc2nnon2)c2cnoc2)CCSN1 C8H8FN5O4S
H -3.81 0.78 0.40
N -1.07 -2.00 -3.60
N -2.05 3.17 1.63
H 2.54 -0.09 -1.41
N 1.85 0.34 -0.82
O 0.11 -0.27 0.63
C 2.81 0.37 1.64
O -3.24 2.51 1.35
N -2.03 -2.79 -1.74
C -1.64 1.27 0.48
H -0.44 0.54 -1.16
N -1.04 -1.07 -2.76
O -1.69 -3.09 -3.02
C -2.97 1.39 0.67
H 2.21 0.75 2.47
O -1.82 -0.85 -0.51
H 1.81 -1.55 1.95
C 2.29 -0.98 1.16
H -0.08 2.73 1.18
S 2.59 1.51 0.21
C 1.30 -0.68 0.05
C -1.11 2.42 1.10
F 1.07 -1.79 -0.73
H 3.09 -1.57 0.72
H 3.85 0.33 1.94
C -0.89 0.20 -0.23
C -1.63 -1.56 -1.61

F[C@@]12CC[C@@H](/C=C\[C@H]3CCCO3)CN[C@@H]1OCNC2, C14H23FN2O2

Frequencies (harmonic, cm-1): 13, 27, 35, 52, 71, 108, 120, 170, 195, 197, 227, 257, 280, 288, 312, 326, 358, 400, 405, 448, 463, 488, 515, 552, 582, 589, 618, 637, 682, 708, 713, 778, 802, 809, 838, 866, 889, 893, 912, 917, 931, 949, 960, 967, 989, 989, 1012, 1022, 1039, 1046, 1065, 1070, 1085, 1105, 1110, 1135, 1141, 1160, 1177, 1191, 1198, 1213, 1217, 1231, 1243, 1260, 1271, 1277, 1291, 1296, 1307, 1314, 1336, 1344, 1346, 1348, 1357, 1367, 1382, 1385, 1390, 1402, 1406, 1424, 1441, 1454, 1474, 1482, 1489, 1496, 1504, 1504, 1509, 1524, 1525, 1539, 1716, 3015, 3018, 3028, 3031, 3032, 3039, 3049, 3050, 3056, 3058, 3058, 3079, 3086, 3095, 3096, 3100, 3117, 3119, 3125, 3131, 3154, 3548, 3578
Zero-point energy: 232.5 kcal/mol
Entropy at 298.15 K (vibrations below 60 cm^-1 counted as 60): 560.8 J/(mol K)
Rotational constants (GHz): 1.115, 0.141, 0.136

42
F[C@@]12CC[C@@H](/C=C\[C@H]3CCCO3)CN[C@@H]1OCNC2 C14H23FN2O2
H 2.23 1.20 4.31
C 0.59 -0.68 -1.26
H -1.71 0.82 -1.40
F -3.02 -2.04 -0.43
H 1.09 -1.74 1.19
C 2.02 -0.07 2.02
C -3.54 -0.91 -2.44
H 4.80 2.14 3.65
H -2.30 -1.09 -5.00
H 0.28 -0.02 -2.07
H 1.66 -0.84 -1.39
H 0.65 1.05 -0.02
C -1.33 -1.97 -2.05
H 3.08 3.49 4.64
H 1.73 1.96 1.42
H -3.04 0.53 -0.30
H -1.67 -3.02 -2.09
H 2.46 3.98 3.06
C 4.13 2.61 2.93
H -3.72 -2.80 -3.14
O -1.18 -1.47 -3.38
C 0.36 -0.00 0.09
H 4.68 3.38 2.40
C 2.88 3.15 3.62
C -2.28 -1.85 -4.21
H -4.51 -0.90 -1.94
H -2.10 -2.83 -4.66
H -3.38 0.08 -2.87
H 0.90 2.18 3.66
H 2.57 -0.70 2.72
O 3.68 1.63 2.00
C 1.19 -0.66 1.15
H -1.30 0.71 1.25
H -1.33 -1.01 0.99
C -1.12 -0.06 0.50
C 1.96 1.94 3.55
N -3.54 -1.88 -3.52
C 2.28 1.39 2.17
H 0.51 -2.67 -1.74
N -0.09 -1.97 -1.35
C -2.46 -1.18 -1.38
C -2.10 0.11 -0.66

F[C@@]12CC[C@@H](/C=C\[C@H]3CCCO3)CN[C@H]1OCNC2, C14H23FN2O2

Frequencies (harmonic, cm-1): 11, 22, 24, 41, 102, 105, 119, 159, 182, 209, 233, 261, 287, 297, 306, 328, 374, 394, 408, 422, 444, 494, 540, 543, 562, 599, 607, 622, 670, 684, 700, 773, 793, 832, 852, 862, 878, 890, 894, 919, 928, 949, 963, 979, 1004, 1010, 1021, 1036, 1042, 1051, 1071, 1100, 1107, 1123, 1130, 1135, 1144, 1161, 1168, 1194, 1199, 1204, 1210, 1218, 1243, 1260, 1269, 1280, 1302, 1307, 1309, 1331, 1342, 1343, 1348, 1352, 1366, 1373, 1382, 1384, 1390, 1395, 1406, 1409, 1415, 1452, 1470, 1481, 1489, 1491, 1496, 1504, 1505, 1510, 1531, 1540, 1713, 2966, 2996, 3009, 3024, 3033, 3035, 3036, 3038, 3046, 3052, 3059, 3074, 3080, 3086, 3087, 3098, 3116, 3123, 3125, 3140, 3156, 3526, 3570
Zero-point energy: 232.2 kcal/mol
Entropy at 298.15 K (vibrations below 60 cm^-1 counted as 60): 559.1 J/(mol K)
Rotational constants (GHz): 0.764, 0.159, 0.155

42
F[C@@]12CC[C@@H](/C=C\[C@H]3CCCO3)CN[C@H]1OCNC2 C14H23FN2O2
O 3.85 1.13 -0.44
H -5.78 1.87 0.31
C 4.25 0.89 -1.78
H 0.64 1.94 1.36
C -4.78 0.55 -1.11
H -4.63 -0.75 0.62
H -4.84 2.74 -0.92
C -1.21 -0.10 2.07
H 0.98 0.94 2.76
H -4.22 0.72 -2.03
H -2.18 0.81 -0.28
C -3.00 0.64 0.43
H -3.22 0.19 2.55
H 2.49 -0.94 -2.55
H -1.00 -0.40 3.09
H 3.42 -2.31 -1.95
C 0.61 -1.50 1.07
F 3.60 -1.54 0.49
H 0.71 -1.46 -1.07
C 3.24 -1.24 -1.82
H -0.33 0.17 0.16
C -4.87 1.84 -0.30
C 0.99 0.95 1.67
H 2.87 0.13 1.84
H 1.27 -1.69 1.93
C -2.47 0.23 1.77
H 5.17 1.44 -1.92
H 3.49 1.27 -2.46
C 1.37 -1.73 -0.24
N 2.37 0.79 1.26
H 1.60 -2.79 -0.35
H -3.49 -1.18 -0.67
C -0.02 -0.11 1.16
H 5.21 -0.86 -1.51
N 4.46 -0.50 -2.09
H -0.18 -2.25 1.12
C 2.68 -1.00 -0.42
C -3.99 -0.35 -0.17
C 2.62 0.51 -0.11
O -3.74 1.85 0.59
H 1.82 0.95 -0.72
H -5.76 0.16 -1.37

F[C@@]12CCC[C@H]1CCN2, C7H12FN

Frequencies (harmonic, cm-1): 97, 120, 206, 262, 333, 374, 454, 541, 586, 626, 691, 740, 774, 788, 845, 865, 903, 924, 938, 990, 1012, 1022, 1047, 1076, 1149, 1178, 1189, 1215, 1237, 1251, 1252, 1276, 1293, 1311, 1324, 1342, 1362, 1399, 1408, 1454, 1486, 1498, 1501, 1517, 1532, 3033, 3050, 3068, 3074, 3077, 3081, 3089, 3109, 3126, 3131, 3139, 3579
Zero-point energy: 117.1 kcal/mol
Entropy at 298.15 K (vibrations below 60 cm^-1 counted as 60): 361.7 J/(mol K)
Rotational constants (GHz): 2.870, 1.594, 1.336

21
F[C@@]12CCC[C@H]1CCN2 C7H12FN
H 0.41 1.80 -2.47
N 1.27 1.18 -0.61
H 0.57 1.08 2.39
H 1.45 2.16 -0.45
C -0.36 -0.15 -1.81
C 0.33 0.63 0.28
C 0.77 0.89 -1.98
C -0.52 -0.81 1.98
H -1.28 -0.39 2.63
C -1.13 -1.19 0.59
H -2.09 -0.70 0.46
H 0.77 -1.29 -0.39
F -0.82 1.49 0.36
H -0.31 -0.93 -2.56
C -0.11 -0.64 -0.39
H 1.59 0.49 -2.58
H 1.60 -0.22 1.76
H -1.29 -2.26 0.50
H -0.11 -1.69 2.48
C 0.61 0.23 1.71
H -1.34 0.33 -1.87